Calculated conformers (isolated molecules, atoms numbered as in the SMILES, hydrogens last, ±0.1 kcal/mol):

N#Cc1ccc([C@@H]2CC[C@H](N)CC2)cc1:

conformer	shape	relative energy (kcal/mol)
1	C5-C6-C7-C8 -118°; C9-C10-N11-H24 60°; C6 on C7 equatorial; N11 on C10 axial	0.00
2	C5-C6-C7-C8 -120°; C9-C10-N11-H24 -65°; C6 on C7 equatorial; N11 on C10 axial	1.40
3	C5-C6-C7-C8 55°; C9-C10-N11-H24 55°	6.19
4	C5-C6-C7-C8 -118°; C9-C10-N11-H24 -174°	6.19
5	C5-C6-C7-C8 74°; C9-C10-N11-H24 59°	7.03

CSCC(C)(C)[C@H]1CCC[C@H]([C@H](C)CC(C)(C)C)C1:

conformer	shape	relative energy (kcal/mol)
1	C1-S2-C3-C4 108°; S2-C3-C4-C5 55°; C3-C4-C7-C8 -49°; C10-C11-C12-C13 -168°; C11-C12-C14-C15 -138°; C4 on C7 equatorial; C12 on C11 axial	0.00
2	C1-S2-C3-C4 99°; S2-C3-C4-C5 61°; C3-C4-C7-C8 168°; C10-C11-C12-C13 -171°; C11-C12-C14-C15 -174°; C4 on C7 equatorial; C12 on C11 axial	0.35
3	C1-S2-C3-C4 178°; S2-C3-C4-C5 -66°; C3-C4-C7-C8 52°; C10-C11-C12-C13 -171°; C11-C12-C14-C15 58°; C4 on C7 equatorial; C12 on C11 axial	0.55
4	C1-S2-C3-C4 180°; S2-C3-C4-C5 64°; C3-C4-C7-C8 177°; C10-C11-C12-C13 177°; C11-C12-C14-C15 73°; C4 on C7 equatorial; C12 on C11 axial	0.79

CSCC(C)(C)[C@H]1CCC[C@@H]([C@H](C)CC(C)(C)C)C1:

conformer	shape	relative energy (kcal/mol)
1	C1-S2-C3-C4 -175°; S2-C3-C4-C5 -175°; C3-C4-C7-C8 -178°; C10-C11-C12-C13 62°; C11-C12-C14-C15 -60°; C4 on C7 equatorial; C12 on C11 equatorial	0.00
2	C1-S2-C3-C4 176°; S2-C3-C4-C5 -67°; C3-C4-C7-C8 52°; C10-C11-C12-C13 -163°; C11-C12-C14-C15 -163°; C4 on C7 equatorial; C12 on C11 equatorial	0.86
3	C1-S2-C3-C4 99°; S2-C3-C4-C5 -179°; C3-C4-C7-C8 -88°; C10-C11-C12-C13 -46°; C11-C12-C14-C15 -134°; C4 on C7 equatorial; C12 on C11 equatorial	1.45
4	C1-S2-C3-C4 174°; S2-C3-C4-C5 -179°; C3-C4-C7-C8 -85°; C10-C11-C12-C13 62°; C11-C12-C14-C15 -60°; C4 on C7 equatorial; C12 on C11 equatorial	1.61
5	C1-S2-C3-C4 -97°; S2-C3-C4-C5 -64°; C3-C4-C7-C8 60°; C10-C11-C12-C13 63°; C11-C12-C14-C15 -60°; C4 on C7 equatorial; C12 on C11 equatorial	1.66

CSCC(C)(C)[C@H]1CCC[C@@H]([C@@H](C)CC(C)(C)C)C1:

conformer	shape	relative energy (kcal/mol)
1	C1-S2-C3-C4 -179°; S2-C3-C4-C5 67°; C3-C4-C7-C8 -175°; C10-C11-C12-C13 -68°; C11-C12-C14-C15 134°; C4 on C7 equatorial; C12 on C11 equatorial	0.00
2	C1-S2-C3-C4 98°; S2-C3-C4-C5 178°; C3-C4-C7-C8 171°; C10-C11-C12-C13 -69°; C11-C12-C14-C15 135°; C4 on C7 equatorial; C12 on C11 equatorial	0.32
3	C1-S2-C3-C4 95°; S2-C3-C4-C5 62°; C3-C4-C7-C8 67°; C10-C11-C12-C13 75°; C11-C12-C14-C15 104°; C4 on C7 equatorial; C12 on C11 equatorial	1.74
4	C1-S2-C3-C4 101°; S2-C3-C4-C5 -161°; C3-C4-C7-C8 -174°; C10-C11-C12-C13 -68°; C11-C12-C14-C15 136°; C4 on C7 equatorial; C12 on C11 equatorial	2.51
5	C1-S2-C3-C4 96°; S2-C3-C4-C5 -58°; C3-C4-C7-C8 -65°; C10-C11-C12-C13 -68°; C11-C12-C14-C15 169°; C4 on C7 equatorial; C12 on C11 equatorial	3.12

CC(=O)N[C@H]1CCc2cccnc2CC1:

conformer	shape	relative energy (kcal/mol)
1	C1-C2-N4-C5 -177°; C2-N4-C5-C6 77°	0.00
2	C1-C2-N4-C5 -177°; C2-N4-C5-C6 -65°	2.38
3	C1-C2-N4-C5 180°; C2-N4-C5-C6 75°	3.12
4	C1-C2-N4-C5 -12°; C2-N4-C5-C6 148°	3.15
5	C1-C2-N4-C5 179°; C2-N4-C5-C6 158°	3.31

C#C/C=N\OC(=O)CP(C)C:

conformer	shape	relative energy (kcal/mol)
1	C3-N4-O5-C6 -175°; N4-O5-C6-O7 -1°; O5-C6-C8-P9 -95°; C6-C8-P9-C10 -59°	0.00
2	C3-N4-O5-C6 172°; N4-O5-C6-O7 0°; O5-C6-C8-P9 95°; C6-C8-P9-C10 -42°	0.01
3	C3-N4-O5-C6 177°; N4-O5-C6-O7 2°; O5-C6-C8-P9 94°; C6-C8-P9-C10 75°	1.48
4	C3-N4-O5-C6 -178°; N4-O5-C6-O7 0°; O5-C6-C8-P9 -76°; C6-C8-P9-C10 88°	1.78